## Bond dissociation enthalpies, calculated (gas phase, 298.15 K, machine-learned potential, ±0.02 eV)

### CN1CCOC(C#N)C1

bond	radicals formed	bond dissociation enthalpy (eV)
C-C	CN1C[CH]OCC1 + [C]#N	4.985
C-H	CN1C[CH]OC(C#N)C1 + hydrogen atom ([H])	4.277
C-H	[CH2]N1CCOC(C#N)C1 + hydrogen atom ([H])	4.060
C-H	CN1[CH]COC(C#N)C1 + hydrogen atom ([H])	4.051
C-H	CN1[CH]C(C#N)OCC1 + hydrogen atom ([H])	4.008
C-H	CN1CCO[C](C#N)C1 + hydrogen atom ([H])	3.851
C-N	methyl radical ([CH3]) + N#CC1C[N]CCO1	3.542

### C=Cc1oc(OC)cc1Cc1ccccc1

bond	radicals formed	bond dissociation enthalpy (eV)
C-C	vinyl radical ([CH]=C) + COc1cc(Cc2ccccc2)[c]o1	5.552
C-H	C=Cc1oc(OC)[c]c1Cc1ccccc1 + hydrogen atom ([H])	5.248
C-H	[CH]=Cc1oc(OC)cc1Cc1ccccc1 + hydrogen atom ([H])	4.897
C-H	C=Cc1oc(OC)cc1Cc1cc[c]cc1 + hydrogen atom ([H])	4.892
C-H	C=Cc1oc(OC)cc1Cc1[c]cccc1 + hydrogen atom ([H])	4.878
C-H	C=Cc1oc(OC)cc1Cc1c[c]ccc1 + hydrogen atom ([H])	4.875
C-O	C=Cc1o[c]cc1Cc1ccccc1 + methoxy radical (C[O])	4.752
C-H	C=[C]c1oc(OC)cc1Cc1ccccc1 + hydrogen atom ([H])	4.498
C-H	[CH2]Oc1cc(Cc2ccccc2)c(C=C)o1 + hydrogen atom ([H])	4.298
C-C	C=Cc1[c]cc(OC)o1 + benzyl radical ([CH2]c1ccccc1)	4.261
C-C	[CH2]c1cc(OC)oc1C=C + phenyl radical ([c]1ccccc1)	3.796
C-H	C=Cc1oc(OC)cc1[CH]c1ccccc1 + hydrogen atom ([H])	3.457
C-O	C=Cc1oc([O])cc1Cc1ccccc1 + methyl radical ([CH3])	1.753

### OCc1ccoc1

bond	radicals formed	bond dissociation enthalpy (eV)
C-H	OCc1[c]coc1 + hydrogen atom ([H])	5.221
C-H	OCc1[c]occ1 + hydrogen atom ([H])	5.200
C-H	OCc1c[c]oc1 + hydrogen atom ([H])	5.192
C-C	[CH2]O + [c]1ccoc1	4.612
O-H	[O]Cc1ccoc1 + hydrogen atom ([H])	4.605
C-H	O[CH]c1ccoc1 + hydrogen atom ([H])	3.717
C-O	hydroxyl radical ([OH]) + [CH2]c1ccoc1	3.578

### ClC1C=N1

bond	radicals formed	bond dissociation enthalpy (eV)
C-H	Cl[C]1C=N1 + hydrogen atom ([H])	4.486
C-H	ClC1[C]=N1 + hydrogen atom ([H])	4.369
C-Cl	chlorine atom ([Cl]) + [CH]1C=N1	3.834